Enthalpies of homolysis, computed (gas phase, 298.15 K, ±2 kJ/mol)

**N#CC1SCC1C(F)F**

bond	radicals formed	enthalpy of homolysis (kJ/mol)
C-H	N#C[C]1SCC1C(F)F + [H] (hydrogen atom)	352
C-C	N#CC1[CH]CS1 + F[CH]F	395
C-H	N#CC1S[CH]C1C(F)F + [H] (hydrogen atom)	395
C-H	N#CC1SCC1[C](F)F + [H] (hydrogen atom)	423
C-H	N#CC1SC[C]1C(F)F + [H] (hydrogen atom)	424
C-C	[C]#N + FC(F)C1[CH]SC1	460
C-F	N#CC1SCC1[CH]F + [F] (fluorine atom)	496

**c1ccc(Cc2ccoc2)cc1**

bond	radicals formed	enthalpy of homolysis (kJ/mol)
C-H	[CH](c1ccccc1)c1ccoc1 + [H] (hydrogen atom)	345
C-C	[c]1ccccc1 (phenyl radical) + [CH2]c1ccoc1	383
C-C	[CH2]c1ccccc1 (benzyl radical) + [c]1ccoc1	409
C-H	[c]1cccc(Cc2ccoc2)c1 + [H] (hydrogen atom)	471
C-H	[c]1ccccc1Cc1ccoc1 + [H] (hydrogen atom)	472
C-H	[c]1ccc(Cc2ccoc2)cc1 + [H] (hydrogen atom)	472
C-H	[c]1cc(Cc2ccccc2)co1 + [H] (hydrogen atom)	499
C-H	[c]1cocc1Cc1ccccc1 + [H] (hydrogen atom)	501
C-H	[c]1occc1Cc1ccccc1 + [H] (hydrogen atom)	502

**O=Cc1ccc(CO)nc1**

bond	radicals formed	enthalpy of homolysis (kJ/mol)
C-H	O=Cc1ccc([CH]O)nc1 + [H] (hydrogen atom)	324
C-O	[CH2]c1ccc(C=O)cn1 + [OH] (hydroxyl radical)	349
C-H	O=[C]c1ccc(CO)nc1 + [H] (hydrogen atom)	382
C-C	O=Cc1cc[c]nc1 + [CH2]O	411
C-C	[CH]=O (formyl radical) + OCc1cc[c]cn1	416
O-H	[O]Cc1ccc(C=O)cn1 + [H] (hydrogen atom)	446
C-H	O=Cc1[c]nc(CO)cc1 + [H] (hydrogen atom)	454
C-H	O=Cc1c[c]c(CO)nc1 + [H] (hydrogen atom)	475
C-H	O=Cc1[c]cc(CO)nc1 + [H] (hydrogen atom)	479

**NC(CBr)CC=O**

bond	radicals formed	enthalpy of homolysis (kJ/mol)
C-C	N[CH]CBr + [CH2]C=O	297
C-Br	[CH2]C(N)CC=O + [Br] (bromine atom)	300
C-C	N[CH]CC=O + [CH2]Br	347
C-N	[NH2] (amino radical) + O=CC[CH]CBr	354
C-C	[CH2]C(N)CBr + [CH]=O (formyl radical)	354
C-H	N[C](CBr)CC=O + [H] (hydrogen atom)	365
C-H	NC(CBr)C[C]=O + [H] (hydrogen atom)	374
C-H	NC([CH]C=O)CBr + [H] (hydrogen atom)	387
C-H	NC([CH]Br)CC=O + [H] (hydrogen atom)	416
N-H	[NH]C(CBr)CC=O + [H] (hydrogen atom)	424

**CC=CC(=O)CCCO**

bond	radicals formed	enthalpy of homolysis (kJ/mol)
C-C	CC=C[C]=O + [CH2]CCO	354
C-C	[CH2]C(=O)C=CC + [CH2]CO	356
C-H	[CH2]C=CC(=O)CCCO + [H] (hydrogen atom)	357
C-C	[CH2]CC(=O)C=CC + [CH2]O	366
C-H	CC=CC(=O)[CH]CCO + [H] (hydrogen atom)	384
C-H	CC=CC(=O)CC[CH]O + [H] (hydrogen atom)	387
C-O	[CH2]CCC(=O)C=CC + [OH] (hydroxyl radical)	399
C-C	[CH]=CC + O=[C]CCCO	408
C-H	CC=CC(=O)C[CH]CO + [H] (hydrogen atom)	412
C-C	[CH3] (methyl radical) + [CH]=CC(=O)CCCO	428
O-H	CC=CC(=O)CCC[O] + [H] (hydrogen atom)	438
C-H	C[C]=CC(=O)CCCO + [H] (hydrogen atom)	449
C-H	CC=[C]C(=O)CCCO + [H] (hydrogen atom)	459

**C=CC(=O)OCC1CO1**

bond	radicals formed	enthalpy of homolysis (kJ/mol)
C-O	C=CC([O])=O + [CH2]C1CO1	361
C-C	[CH2]OC(=O)C=C + [CH]1CO1	395
C-H	C=CC(=O)O[CH]C1CO1 + [H] (hydrogen atom)	400
C-O	C=C[C]=O + [O]CC1CO1	418
C-H	C=CC(=O)OCC1[CH]O1 + [H] (hydrogen atom)	433
C-H	C=CC(=O)OC[C]1CO1 + [H] (hydrogen atom)	433
C-C	[CH]=C (vinyl radical) + O=[C]OCC1CO1	440
C-H	[CH]=CC(=O)OCC1CO1 + [H] (hydrogen atom)	470
C-H	C=[C]C(=O)OCC1CO1 + [H] (hydrogen atom)	471

**COC(=O)c1ccc2nc(C(F)(F)F)[nH]c2c1**

bond	radicals formed	enthalpy of homolysis (kJ/mol)
C-O	[CH3] (methyl radical) + [O]C(=O)c1ccc2nc(C(F)(F)F)[nH]c2c1	368
C-H	[CH2]OC(=O)c1ccc2nc(C(F)(F)F)[nH]c2c1 + [H] (hydrogen atom)	416
C-O	C[O] (methoxy radical) + O=[C]c1ccc2nc(C(F)(F)F)[nH]c2c1	422
N-H	COC(=O)c1ccc2c(c1)[N]C(C(F)(F)F)=N2 + [H] (hydrogen atom)	425
C-C	CO[C]=O + FC(F)(F)c1nc2cc[c]cc2[nH]1	454
C-C	COC(=O)c1ccc2n[c][nH]c2c1 + F[C](F)F	460
C-H	COC(=O)c1[c]cc2nc(C(F)(F)F)[nH]c2c1 + [H] (hydrogen atom)	478
C-H	COC(=O)c1[c]c2[nH]c(C(F)(F)F)nc2cc1 + [H] (hydrogen atom)	481
C-H	COC(=O)c1c[c]c2nc(C(F)(F)F)[nH]c2c1 + [H] (hydrogen atom)	482
C-F	COC(=O)c1ccc2nc([C](F)F)[nH]c2c1 + [F] (fluorine atom)	497

**C=Cc1csc(C2CC2)n1**

bond	radicals formed	enthalpy of homolysis (kJ/mol)
C-H	C=Cc1csc([C]2CC2)n1 + [H] (hydrogen atom)	414
C-H	C=[C]c1csc(C2CC2)n1 + [H] (hydrogen atom)	446
C-H	C=Cc1csc(C2[CH]C2)n1 + [H] (hydrogen atom)	456
C-H	[CH]=Cc1csc(C2CC2)n1 + [H] (hydrogen atom)	471
C-C	C=Cc1cs[c]n1 + [CH]1CC1	479
C-H	C=Cc1[c]sc(C2CC2)n1 + [H] (hydrogen atom)	496
C-C	[CH]=C (vinyl radical) + [c]1csc(C2CC2)n1	501